## Reaction enthalpies from bond strengths, calculated (gas phase, 298.15 K, bond dissociation enthalpies in kcal/mol, ±0.5 kcal/mol)

CC(=S)OCC1CC1 + F -> FC1CC1 + COC(C)=S
Broken: C-C in CC(=S)OCC1CC1 98.9, F-H in F 136.3
Formed: C-F in FC1CC1 119.8, C-H in COC(C)=S 99.4
ΔH = 235.2 - 219.2 = 16.0 kcal/mol

O=CCOC(=O)NC[N+](=O)[O-] + OO -> O=CO + O=C(NC[N+](=O)[O-])OCO
Broken: C-C in O=CCOC(=O)NC[N+](=O)[O-] 81.4, O-O in OO 50.1
Formed: C-O in O=CO 109.2, C-O in O=C(NC[N+](=O)[O-])OCO 101.6
ΔH = 131.5 - 210.8 = -79.3 kcal/mol

O=C(CC1CCC1)OO + S -> SC1CCC1 + CC(=O)OO
Broken: C-C in O=C(CC1CCC1)OO 87.6, S-H in S 90.9
Formed: C-S in SC1CCC1 76.6, C-H in CC(=O)OO 99.0
ΔH = 178.5 - 175.6 = 2.9 kcal/mol

N#CC1CCCC([N+](=O)[O-])O1 + CCl -> C + N#CC1OC([N+](=O)[O-])CCC1Cl
Broken: H-C in N#CC1CCCC([N+](=O)[O-])O1 101.5, C-Cl in CCl 83.6
Formed: H-C in C 104.7, C-Cl in N#CC1OC([N+](=O)[O-])CCC1Cl 81.7
ΔH = 185.1 - 186.4 = -1.3 kcal/mol